**Enthalpies of isomers, computed (gas phase, 298.15 K, ±0.9 kJ/mol)**

C20H36N2O:

isomer                                                             enthalpy above the lowest of these (kJ/mol)
N[C@@H]1CCCC[C@@H]2C[C@H](O[C@H]3CCC[C@@H]4CCNC[C@H]43)C[C@@H]2C1  0.0
N[C@@H]1CCCC[C@H]2C[C@@H](O[C@@H]3CCC[C@@H]4CCNC[C@H]43)C[C@H]2C1  7.3
N[C@@H]1CCCC[C@@H]2C[C@H](O[C@@H]3CCC[C@H]4CCNC[C@@H]43)C[C@H]2C1  18.7
N[C@@H]1CCCC[C@H]2C[C@H](O[C@@H]3CCC[C@H]4CCNC[C@H]43)C[C@H]2C1    26.6

C10H13N:

isomer                 enthalpy above the lowest of these (kJ/mol)
CC(C)/C=C/C=C/C=C\C#N  0.0
CC(C)/C=C/C=C/C=C/C#N  1.5
CC(C)/C=C/C=C\C=C/C#N  7.4
CC(C)/C=C/C=C\C=C\C#N  7.9

C5H7BrO2S:

isomer                     enthalpy above the lowest of these (kJ/mol)
CS[C@@H]1C(=O)OC[C@H]1Br   0.0
CS[C@@H]1C(=O)OC[C@@H]1Br  6.1

C10H19NOSSi:

isomer                               enthalpy above the lowest of these (kJ/mol)
C=C[C@@H](NC(C)=O)S/C=C/[Si](C)(C)C  0.0
C=C[C@@H](NC(C)=O)S/C=C\[Si](C)(C)C  5.3